**Geometry (computed, isolated molecules, Å, at the energy minimum)**

**C[C@@H]([C@H]1CCCOC1)n1cccn1, C10H16N2O**

29
C10H16N2O
C 0.45 -1.54 -2.01
C 0.35 -1.03 -0.59
C 0.28 0.50 -0.49
C 0.11 0.96 0.96
C 0.18 2.48 1.04
C 1.44 2.98 0.37
O 1.51 2.55 -0.97
C 1.54 1.14 -1.07
N -0.83 -1.60 0.06
C -0.86 -2.39 1.16
C -2.19 -2.64 1.43
C -2.89 -1.94 0.42
N -2.05 -1.32 -0.41
H 0.42 -2.63 -2.03
H 1.38 -1.22 -2.47
H -0.38 -1.17 -2.61
H 1.20 -1.38 -0.00
H -0.58 0.84 -1.07
H -0.83 0.59 1.36
H 0.92 0.53 1.56
H -0.69 2.92 0.54
H 0.16 2.81 2.08
H 2.32 2.63 0.92
H 1.47 4.07 0.34
H 1.65 0.92 -2.13
H 2.43 0.75 -0.54
H 0.04 -2.70 1.65
H -2.60 -3.23 2.23
H -3.95 -1.87 0.26

Rotational constants (GHz): 1.624, 0.498, 0.428

**COC(=O)c1ccc2ccc(OC)nc2c1, C12H11NO3**

27
C12H11NO3
C 3.98 -2.47 -1.25
O 2.80 -1.74 -0.89
C 1.67 -2.24 -1.39
O 1.63 -3.22 -2.10
C 0.47 -1.46 -0.99
C -0.79 -1.89 -1.47
C -1.92 -1.20 -1.13
C -1.85 -0.06 -0.30
C -2.99 0.69 0.08
C -2.85 1.77 0.89
C -1.53 2.11 1.32
O -1.46 3.19 2.12
C -0.15 3.55 2.56
N -0.45 1.46 0.99
C -0.59 0.37 0.18
C 0.57 -0.35 -0.18
H 3.91 -3.50 -0.90
H 4.80 -1.96 -0.77
H 4.10 -2.48 -2.33
H -0.82 -2.77 -2.10
H -2.89 -1.53 -1.49
H -3.97 0.39 -0.27
H -3.68 2.38 1.22
H -0.29 4.42 3.19
H 0.30 2.74 3.12
H 0.49 3.79 1.71
H 1.52 -0.01 0.19

Rotational constants (GHz): 1.095, 0.286, 0.227

**C#CC[C@@H]1C=C1Cc1ccccc1, C13H12**

25
C13H12
C -2.47 0.11 -2.65
C -1.77 -0.86 -2.51
C -0.88 -2.01 -2.31
C 0.30 -1.67 -1.41
C 0.85 -2.69 -0.45
C 0.17 -1.73 0.08
C -0.39 -0.99 1.24
C 0.16 0.41 1.31
C -0.23 1.36 0.36
C 0.29 2.65 0.40
C 1.21 3.00 1.38
C 1.61 2.06 2.32
C 1.09 0.77 2.28
H -3.11 0.95 -2.79
H -1.45 -2.82 -1.86
H -0.53 -2.36 -3.28
H 0.97 -0.93 -1.84
H 1.44 -3.58 -0.34
H -1.47 -0.96 1.15
H -0.15 -1.53 2.16
H -0.94 1.08 -0.41
H -0.02 3.37 -0.34
H 1.61 4.00 1.41
H 2.32 2.33 3.09
H 1.40 0.04 3.02

Rotational constants (GHz): 1.345, 0.521, 0.412

**NC(=O)c1cccc2nocc12, C8H6N2O2**

18
C8H6N2O2
N 2.25 -0.59 1.87
C 0.94 -0.80 1.58
O 0.24 -1.54 2.25
C 0.38 -0.05 0.42
C 0.98 1.02 -0.17
C 0.39 1.71 -1.29
C -0.80 1.33 -1.82
C -1.46 0.23 -1.22
N -2.63 -0.29 -1.57
O -2.83 -1.33 -0.67
C -1.81 -1.42 0.19
C -0.89 -0.46 -0.10
H 2.64 -1.19 2.57
H 2.87 -0.24 1.16
H 1.92 1.40 0.21
H 0.92 2.55 -1.70
H -1.25 1.85 -2.66
H -1.87 -2.19 0.94

Rotational constants (GHz): 1.618, 0.874, 0.572

**CC(=O)OC/C=C/CCl, C6H9ClO2**

18
C6H9ClO2
C 2.39 -0.00 -2.41
C 1.13 -0.51 -1.78
O 0.08 -0.67 -2.36
O 1.30 -0.75 -0.47
C 0.13 -1.23 0.23
C -0.82 -0.11 0.54
C -1.09 0.27 1.78
C -2.03 1.38 2.10
Cl -3.43 0.77 3.05
H 2.29 -0.01 -3.48
H 3.24 -0.62 -2.10
H 2.58 1.01 -2.06
H -0.35 -1.98 -0.39
H 0.51 -1.68 1.14
H -1.28 0.38 -0.31
H -0.63 -0.23 2.62
H -2.44 1.83 1.19
H -1.57 2.14 2.71

Rotational constants (GHz): 4.643, 0.412, 0.408